Electron affinities of radicals, computed (isolated molecules, 298.15 K, ±2 kJ/mol):

radical,anion,electron affinity (kJ/mol)
N#Cc1ncoc1C(=O)[CH]c1cnsn1,N#Cc1ncoc1C(=O)[CH-]c1cnsn1,314
C=C(C)[C]1C(=O)NC(=O)C1P(C)C,C=C(C)[C-]1C(=O)NC(=O)C1P(C)C,215
C=C(C)C1C(=O)[N]C(=O)C1P(C)C,C=C(C)C1C(=O)[N-]C(=O)C1P(C)C,391
C=C(C)C1[C](P(C)C)C(=O)NC1=O,C=C(C)C1C(=O)NC(=O)[C-]1P(C)C,233
[C]#CCCc1cccc(C2CC2)c1,[C-]#CCCc1cccc(C2CC2)c1,302